## Conformers, calculated (isolated molecules, atoms numbered as in the SMILES, hydrogens last, machine-learned potential, ±0.4 kJ/mol)

### CN(C)/C=C/C=C/C=C\Br

| conformer | shape | energy above the lowest (kJ/mol) |
| --- | --- | --- |
| 1 | C1-N2-C4-C5 151°; C4-C5-C6-C7 -179°; C6-C7-C8-C9 -180° | 0.0 |
| 2 | C1-N2-C4-C5 -7°; C4-C5-C6-C7 24°; C6-C7-C8-C9 178° | 11.5 |
| 3 | C1-N2-C4-C5 -9°; C4-C5-C6-C7 179°; C6-C7-C8-C9 -17° | 16.8 |

### CN(C)/C=C/C=C\C=C/Br

| conformer | shape | energy above the lowest (kJ/mol) |
| --- | --- | --- |
| 1 | C1-N2-C4-C5 -152°; C4-C5-C6-C7 179°; C6-C7-C8-C9 180° | 0.0 |
| 2 | C1-N2-C4-C5 148°; C4-C5-C6-C7 -37°; C6-C7-C8-C9 171° | 12.3 |
| 3 | C1-N2-C4-C5 -11°; C4-C5-C6-C7 -38°; C6-C7-C8-C9 169° | 15.1 |
| 4 | C1-N2-C4-C5 -8°; C4-C5-C6-C7 178°; C6-C7-C8-C9 -54° | 15.6 |

### CN(C)/C=C/C=C\C=C\Br

| conformer | shape | energy above the lowest (kJ/mol) |
| --- | --- | --- |
| 1 | C1-N2-C4-C5 -151°; C4-C5-C6-C7 179°; C6-C7-C8-C9 180° | 0.0 |
| 2 | C1-N2-C4-C5 9°; C4-C5-C6-C7 179°; C6-C7-C8-C9 -38° | 12.2 |
| 3 | C1-N2-C4-C5 -147°; C4-C5-C6-C7 38°; C6-C7-C8-C9 -173° | 12.7 |
| 4 | C1-N2-C4-C5 -11°; C4-C5-C6-C7 -39°; C6-C7-C8-C9 170° | 14.8 |
| 5 | C1-N2-C4-C5 7°; C4-C5-C6-C7 -36°; C6-C7-C8-C9 -43° | 33.0 |

### O/C(=C\c1ccccc1)C(F)(F)F

| conformer | shape | energy above the lowest (kJ/mol) |
| --- | --- | --- |
| 1 | H14-O1-C2-C3 -6°; C2-C3-C4-C5 -42°; O1-C2-C10-F11 -61° | 0.0 |
| 2 | H14-O1-C2-C3 -164°; C2-C3-C4-C5 -3°; O1-C2-C10-F11 -49° | 0.2 |

### CCc1cncc(CO)c1

| conformer | shape | energy above the lowest (kJ/mol) |
| --- | --- | --- |
| 1 | C1-C2-C3-C4 95°; C6-C7-C8-O9 -131°; C7-C8-O9-H20 58° | 0.0 |
| 2 | C1-C2-C3-C4 101°; C6-C7-C8-O9 133°; C7-C8-O9-H20 -59° | 0.1 |
| 3 | C1-C2-C3-C4 156°; C6-C7-C8-O9 -121°; C7-C8-O9-H20 56° | 3.2 |
| 4 | C1-C2-C3-C4 101°; C6-C7-C8-O9 172°; C7-C8-O9-H20 177° | 3.5 |
| 5 | C1-C2-C3-C4 -101°; C6-C7-C8-O9 147°; C7-C8-O9-H20 175° | 3.5 |

### O[C@H]1CC[C@H]1[SiH3]

| conformer | shape | energy above the lowest (kJ/mol) |
| --- | --- | --- |
| 1 | H7-O1-C2-C3 175° | 0.0 |
| 2 | H7-O1-C2-C3 75° | 1.0 |
| 3 | H7-O1-C2-C3 72° | 7.8 |